## Conformers (computed, gas phase, atoms numbered as in the SMILES, hydrogens last, from a machine-learned potential, ±0.1 kcal/mol)

### Br[C@@H]1NC[C@@H](N[C@@H]2CCC[C@H]3CNCC[C@@H]32)N1

conformer,shape,ΔE (kcal/mol)
1,C4-C5-N6-C7 -177°; C5-N6-C7-C8 -161°,0.00
2,C4-C5-N6-C7 -177°; C5-N6-C7-C8 -160°,5.64
3,C4-C5-N6-C7 55°; C5-N6-C7-C8 -130°,6.87
4,C4-C5-N6-C7 -148°; C5-N6-C7-C8 -64°,8.06
5,C4-C5-N6-C7 -63°; C5-N6-C7-C8 -58°,8.42

### Br[C@@H]1NC[C@@H](N[C@H]2CCC[C@@H]3CNCC[C@@H]32)N1

conformer,shape,ΔE (kcal/mol)
1,C4-C5-N6-C7 174°; C5-N6-C7-C8 71°; N6 on C7 axial; C12 on C11 equatorial; C15 on C16 axial; C10 on C11 axial; C7 on C16 equatorial,0.00
2,C4-C5-N6-C7 -155°; C5-N6-C7-C8 -178°; N6 on C7 axial; C12 on C11 equatorial; C15 on C16 axial; C10 on C11 axial; C7 on C16 equatorial,1.09
3,C4-C5-N6-C7 -156°; C5-N6-C7-C8 179°; N6 on C7 axial; C12 on C11 equatorial; C15 on C16 axial; C10 on C11 axial; C7 on C16 equatorial,1.27
4,C4-C5-N6-C7 -65°; C5-N6-C7-C8 134°; N6 on C7 equatorial; C12 on C11 axial; C15 on C16 equatorial; C10 on C11 equatorial; C7 on C16 axial,9.43
5,C4-C5-N6-C7 -75°; C5-N6-C7-C8 -46°; N6 on C7 equatorial; C12 on C11 axial; C15 on C16 equatorial; C10 on C11 equatorial; C7 on C16 axial,10.61

### Br[C@@H]1NC[C@@H](N[C@H]2CCC[C@@H]3CNCC[C@H]32)N1

conformer,shape,ΔE (kcal/mol)
1,C4-C5-N6-C7 -69°; C5-N6-C7-C8 131°; N6 on C7 axial; C12 on C11 equatorial; C15 on C16 equatorial; C10 on C11 equatorial; C7 on C16 equatorial,0.00
2,C4-C5-N6-C7 -83°; C5-N6-C7-C8 71°; N6 on C7 axial; C12 on C11 equatorial; C15 on C16 equatorial; C10 on C11 equatorial; C7 on C16 equatorial,0.39
3,C4-C5-N6-C7 -67°; C5-N6-C7-C8 131°; N6 on C7 axial; C12 on C11 equatorial; C15 on C16 equatorial; C10 on C11 equatorial; C7 on C16 equatorial,0.42
4,C4-C5-N6-C7 -163°; C5-N6-C7-C8 78°; N6 on C7 axial; C12 on C11 equatorial; C15 on C16 equatorial; C10 on C11 equatorial; C7 on C16 equatorial,4.66
5,C4-C5-N6-C7 178°; C5-N6-C7-C8 79°; N6 on C7 axial; C12 on C11 equatorial; C15 on C16 equatorial; C10 on C11 equatorial; C7 on C16 equatorial,4.98

### CO[C@@](O)(CC(F)F)c1cccs1

conformer,shape,ΔE (kcal/mol)
1,C1-O2-C3-O4 56°; O2-C3-O4-H17 73°; O2-C3-C5-C6 -51°; C3-C5-C6-F7 -61°; O2-C3-C9-C10 136°,0.00
2,C1-O2-C3-O4 57°; O2-C3-O4-H17 78°; O2-C3-C5-C6 -175°; C3-C5-C6-F7 -166°; O2-C3-C9-C10 134°,1.73
3,C1-O2-C3-O4 -60°; O2-C3-O4-H17 -66°; O2-C3-C5-C6 61°; C3-C5-C6-F7 -75°; O2-C3-C9-C10 167°,2.40
4,C1-O2-C3-O4 63°; O2-C3-O4-H17 56°; O2-C3-C5-C6 -180°; C3-C5-C6-F7 -84°; O2-C3-C9-C10 -52°,2.87
5,C1-O2-C3-O4 -60°; O2-C3-O4-H17 -72°; O2-C3-C5-C6 55°; C3-C5-C6-F7 -163°; O2-C3-C9-C10 168°,3.11

### CSC[C@@H](N)F

conformer,shape,ΔE (kcal/mol)
1,C1-S2-C3-C4 -80°; S2-C3-C4-N5 -54°; C3-C4-N5-H13 55°,0.00
2,C1-S2-C3-C4 -81°; S2-C3-C4-N5 74°; C3-C4-N5-H13 60°,1.39
3,C1-S2-C3-C4 97°; S2-C3-C4-N5 -48°; C3-C4-N5-H13 -179°,1.46
4,C1-S2-C3-C4 79°; S2-C3-C4-N5 175°; C3-C4-N5-H13 -178°,1.47
5,C1-S2-C3-C4 146°; S2-C3-C4-N5 -62°; C3-C4-N5-H13 179°,2.30

### CP(C)c1nncnc1C(=O)[C@@H]1CCCc2nc[nH]c21

conformer,shape,ΔE (kcal/mol)
1,C1-P2-C4-N5 -29°; N8-C9-C10-O11 -150°; C9-C10-C12-C13 -179°,0.00
2,C1-P2-C4-N5 -30°; N8-C9-C10-O11 -149°; C9-C10-C12-C13 -179°,0.03
3,C1-P2-C4-N5 9°; N8-C9-C10-O11 117°; C9-C10-C12-C13 79°,0.19
4,C1-P2-C4-N5 -93°; N8-C9-C10-O11 144°; C9-C10-C12-C13 -58°,0.46
5,C1-P2-C4-N5 -92°; N8-C9-C10-O11 139°; C9-C10-C12-C13 -58°,0.48